Computed acidities (gas phase, 298.15 K, machine-learned potential, ±0.5 kcal/mol)

**CC(=O)NC1CCCC(Cl)C1**

ion formed	atom	deprotonation enthalpy (kcal/mol)
CC(=O)[N-]C1CCCC(Cl)C1	N	352.5
[CH2-]C(=O)NC1CCCC(Cl)C1	C	371.9

**CC(=O)NC1CCCC(F)C1**

ion formed	atom	deprotonation enthalpy (kcal/mol)
CC(=O)[N-]C1CCCC(F)C1	N	353.3
[CH2-]C(=O)NC1CCCC(F)C1	C	372.5

**CC(=O)NC1CCCC(N)C1**

ion formed	atom	deprotonation enthalpy (kcal/mol)
CC(=O)[N-]C1CCCC(N)C1	N	357.2
[CH2-]C(=O)NC1CCCC(N)C1	C	375.4
CC(=O)NC1CCCC([NH-])C1	N	386.7

**CC(=O)NC1CCCC(O)C1**

ion formed	atom	deprotonation enthalpy (kcal/mol)
CC(=O)NC1CCCC([O-])C1	O	354.7
CC(=O)[N-]C1CCCC(O)C1	N	356.6
[CH2-]C(=O)NC1CCCC(O)C1	C	374.6

**CC(=O)NC1CCCC(OS(C)(=O)=O)C1**

ion formed	atom	deprotonation enthalpy (kcal/mol)
CC(=O)[N-]C1CCCC(OS(C)(=O)=O)C1	N	346.3
[CH2-]S(=O)(=O)OC1CCCC(NC(C)=O)C1	C	352.9
[CH2-]C(=O)NC1CCCC(OS(C)(=O)=O)C1	C	373.4

**CC(=O)NC1CCCC([N+](=O)[O-])C1**

ion formed	atom	deprotonation enthalpy (kcal/mol)
CC(=O)NC1CCC[C-]([N+](=O)[O-])C1	C	343.6
CC(=O)[N-]C1CCCC([N+](=O)[O-])C1	N	347.9
[CH2-]C(=O)NC1CCCC([N+](=O)[O-])C1	C	368.8